**Bond dissociation enthalpies (calculated, gas phase, 298.15 K, some bonds left out, ±0.4 kcal/mol)**

CC(=O)OC(C)C=O:

bond: radicals formed, bond dissociation enthalpy (kcal/mol)
C-H: [CH2]C(C=O)OC(C)=O + hydrogen atom ([H]), 102.7
C-O: acetyl radical (C[C]=O) + CC([O])C=O, 99.3
C-H: [CH2]C(=O)OC(C)C=O + hydrogen atom ([H]), 98.5
C-C: methyl radical ([CH3]) + CC(C=O)O[C]=O, 95.3
C-H: CC(=O)OC(C)[C]=O + hydrogen atom ([H]), 89.6
C-H: C[C](C=O)OC(C)=O + hydrogen atom ([H]), 87.9
C-C: CC(=O)O[CH]C=O + methyl radical ([CH3]), 80.5
C-C: C[CH]OC(C)=O + formyl radical ([CH]=O), 80.3
C-O: CC([O])=O + C[CH]C=O, 78.1

O=[N+]([O-])C1C=N1:

C-H: O=[N+]([O-])[C]1C=N1 + hydrogen atom ([H]), 111.2
C-H: O=[N+]([O-])C1[C]=N1 + hydrogen atom ([H]), 106.3
C-N: O=[N+][O-] + [CH]1C=N1, 65.7

CCNC(=O)NCF:

C-F: [CH2]NC(=O)NCC + fluorine atom ([F]), 110.6
N-H: CCNC(=O)[N]CF + hydrogen atom ([H]), 104.1
N-H: CC[N]C(=O)NCF + hydrogen atom ([H]), 103.7
C-H: [CH2]CNC(=O)NCF + hydrogen atom ([H]), 102.4
C-H: CCNC(=O)N[CH]F + hydrogen atom ([H]), 98.7
C-N: CCNC([NH])=O + [CH2]F, 96.5
C-N: CC[NH] + O=[C]NCF, 95.8
C-H: C[CH]NC(=O)NCF + hydrogen atom ([H]), 94.1
C-N: CCN[C]=O + [NH]CF, 94.1
C-N: ethyl radical ([CH2]C) + [NH]C(=O)NCF, 92.2
C-C: methyl radical ([CH3]) + [CH2]NC(=O)NCF, 84.7

COOCCCO:

O-H: COOCCC[O] + hydrogen atom ([H]), 105.2
C-H: COOC[CH]CO + hydrogen atom ([H]), 99.6
C-O: [CH2]CCOOC + hydroxyl radical ([OH]), 95.0
C-H: COOCC[CH]O + hydrogen atom ([H]), 93.7
C-C: [CH2]COOC + [CH2]O, 88.7
C-O: CO[O] + [CH2]CCO, 70.2
C-O: methyl radical ([CH3]) + [O]OCCCO, 66.3
O-O: methoxy radical (C[O]) + [O]CCCO, 38.7